**Reaction enthalpies from bond strengths, calculated (isolated molecules, 298.15 K, bond dissociation enthalpies in kJ/mol, ±2 kJ/mol)**

CC#CC(C)C#N + CCl → CC(C)C#N + CC#CCl: ΔH 18.1 kJ/mol
  broken: C-C in CC#CC(C)C#N 469.3, C-Cl in CCl 349.7
  formed: C-C in CC(C)C#N 342.1, C-Cl in CC#CCl 458.8

ON1CCCC1 + BrBr → Br + ON1CCC(Br)C1: ΔH -51.9 kJ/mol
  broken: H-C in ON1CCCC1 409.4, Br-Br in BrBr 192.5
  formed: H-Br in Br 364.7, C-Br in ON1CCC(Br)C1 289.1

O=COC(=O)CC(=O)O + O → OO + O=CCC(=O)OC=O: ΔH 368.9 kJ/mol
  broken: O-C in O=COC(=O)CC(=O)O 458.8, O-H in O 496.4
  formed: O-O in OO 209.5, C-H in O=CCC(=O)OC=O 376.8